**Calculated conformers (gas phase, atoms numbered as in the SMILES, hydrogens last, machine-learned potential, ±0.4 kJ/mol)**

**CC(=O)Nc1cccc2c(B(O)O)cc(C(N)=O)c(Br)c12**

{"conformer": "1", "shape": "C1-C2-N4-C5 -175°; C2-N4-C5-C6 -40°; C9-C10-B11-O12 41°; C10-B11-O12-H29 178°; C10-B11-O13-H30 7°", "delta_e_kj_per_mol": 0.0}
{"conformer": "2", "shape": "C1-C2-N4-C5 3°; C2-N4-C5-C6 -105°; C9-C10-B11-O12 -149°; C10-B11-O12-H29 6°; C10-B11-O13-H30 178°", "delta_e_kj_per_mol": 3.7}
{"conformer": "3", "shape": "C1-C2-N4-C5 8°; C2-N4-C5-C6 -80°; C9-C10-B11-O12 39°; C10-B11-O12-H29 178°; C10-B11-O13-H30 6°", "delta_e_kj_per_mol": 4.0}
{"conformer": "4", "shape": "C1-C2-N4-C5 6°; C2-N4-C5-C6 -78°; C9-C10-B11-O12 -148°; C10-B11-O12-H29 5°; C10-B11-O13-H30 178°", "delta_e_kj_per_mol": 5.3}

**CC(=O)Nc1cccc2c(NC(N)=O)nsc12**

{"conformer": "1", "shape": "C1-C2-N4-C5 -177°; C2-N4-C5-C6 -2°; C9-C10-N11-C12 180°; C10-N11-C12-N13 2°; N11-C12-N13-H26 -1°; hydrogen bond N13-H···N15 1.98 Å", "delta_e_kj_per_mol": 0.0}
{"conformer": "2", "shape": "C1-C2-N4-C5 175°; C2-N4-C5-C6 -147°; C9-C10-N11-C12 -180°; C10-N11-C12-N13 -1°; N11-C12-N13-H26 -179°; hydrogen bond N13-H···N15 1.97 Å", "delta_e_kj_per_mol": 6.5}
{"conformer": "3", "shape": "C1-C2-N4-C5 4°; C2-N4-C5-C6 46°; C9-C10-N11-C12 -180°; C10-N11-C12-N13 1°; N11-C12-N13-H26 -179°; hydrogen bond N13-H···N15 1.98 Å", "delta_e_kj_per_mol": 11.5}
{"conformer": "4", "shape": "C1-C2-N4-C5 8°; C2-N4-C5-C6 98°; C9-C10-N11-C12 179°; C10-N11-C12-N13 0°; N11-C12-N13-H26 1°; hydrogen bond N13-H···N15 1.98 Å", "delta_e_kj_per_mol": 12.4}
{"conformer": "5", "shape": "C1-C2-N4-C5 177°; C2-N4-C5-C6 2°; C9-C10-N11-C12 -53°; C10-N11-C12-N13 -171°; N11-C12-N13-H26 -30°", "delta_e_kj_per_mol": 22.5}

**CC(=O)Nc1cccc2c1CC2**

{"conformer": "1", "shape": "C1-C2-N4-C5 -178°; C2-N4-C5-C6 -2°", "delta_e_kj_per_mol": 0.0}
{"conformer": "2", "shape": "C1-C2-N4-C5 -176°; C2-N4-C5-C6 175°", "delta_e_kj_per_mol": 0.4}
{"conformer": "3", "shape": "C1-C2-N4-C5 -3°; C2-N4-C5-C6 -133°", "delta_e_kj_per_mol": 8.7}
{"conformer": "4", "shape": "C1-C2-N4-C5 0°; C2-N4-C5-C6 0°", "delta_e_kj_per_mol": 12.5}

**CC(=O)Nc1cccc2c1CCCN2**

{"conformer": "1", "shape": "C1-C2-N4-C5 -178°; C2-N4-C5-C6 -5°", "delta_e_kj_per_mol": 0.0}
{"conformer": "2", "shape": "C1-C2-N4-C5 169°; C2-N4-C5-C6 -111°", "delta_e_kj_per_mol": 5.1}
{"conformer": "3", "shape": "C1-C2-N4-C5 0°; C2-N4-C5-C6 54°", "delta_e_kj_per_mol": 6.0}
{"conformer": "4", "shape": "C1-C2-N4-C5 177°; C2-N4-C5-C6 16°", "delta_e_kj_per_mol": 6.5}
{"conformer": "5", "shape": "C1-C2-N4-C5 2°; C2-N4-C5-C6 105°", "delta_e_kj_per_mol": 6.8}